Geometry (computed, gas phase, Å, at the energy minimum)

C[Si](C)(C)O/C=C/C(=O)O, C6H12O3Si

22
C[Si](C)(C)O/C=C/C(=O)O C6H12O3Si
C 0.184 0.085 2.362
C 0.142 -0.907 -0.868
H 0.152 -4.283 -3.455
H 2.156 2.363 1.077
H 0.806 3.288 1.736
H -0.717 -1.301 -0.330
C -1.734 1.553 0.487
C 0.645 -1.603 -1.894
O 0.633 -3.462 -3.295
H -1.825 2.128 -0.435
H -0.415 -0.823 2.282
C 1.114 2.637 0.917
O -0.943 -3.378 -1.705
H -0.167 0.633 3.239
H 1.053 3.209 -0.009
Si 0.041 1.133 0.836
C 0.013 -2.874 -2.247
H 1.495 -1.257 -2.459
H 1.218 -0.209 2.540
O 0.649 0.264 -0.466
H -2.348 0.657 0.387
H -2.154 2.150 1.298

Rotational constants (GHz): 2.474, 0.453, 0.435

CC(C)/C=C\P, C5H11P

17
CC(C)/C=C\P C5H11P
H 0.735 1.204 -3.599
C -1.276 -0.012 1.591
H -0.004 1.165 0.337
P 0.203 1.498 -2.326
H 1.417 0.177 2.122
C 1.181 -0.386 1.219
H 2.012 -0.286 0.522
H 1.095 -1.439 1.492
C -0.124 0.109 0.597
H -0.538 -0.855 -2.730
H -1.433 -1.057 1.863
H -2.204 0.371 1.169
H 1.471 1.522 -1.703
C -0.284 -0.206 -1.901
H -0.767 -1.684 -0.506
H -1.058 0.543 2.504
C -0.427 -0.662 -0.652

Rotational constants (GHz): 4.944, 1.421, 1.363

OB(O)c1ccc(Oc2ccccc2)s1, C10H9BO3S

24
OB(O)c1ccc(Oc2ccccc2)s1 C10H9BO3S
H -2.167 -2.991 1.090
C -1.061 -1.855 -0.433
C 1.825 0.391 -0.375
C 3.563 1.785 -1.317
H 3.188 2.528 -3.298
H 1.442 -0.210 0.436
H -3.682 0.653 3.935
O -0.142 -0.038 -1.749
C 2.811 1.932 -2.479
C -2.202 -0.842 1.349
H 3.644 0.891 0.632
C 3.066 1.015 -0.273
O -3.122 0.623 3.157
H 0.968 1.425 -3.486
B -3.047 -0.628 2.630
H 4.526 2.266 -1.227
S -1.533 0.501 0.497
C 1.088 0.558 -1.539
C -0.806 -0.536 -0.672
H -3.653 -2.482 2.804
H -0.693 -2.649 -1.064
O -3.722 -1.640 3.253
C 1.571 1.321 -2.595
C -1.863 -2.020 0.724

Rotational constants (GHz): 1.475, 0.253, 0.238

O=C[C@H]1C[C@H](NC(=O)[C@@]23CCC[C@H]2CCC3)CC[C@H]1OC(F)(F)F, C17H24F3NO3

48
O=C[C@H]1C[C@H](NC(=O)[C@@]23CCC[C@H]2CCC3)CC[C@H]1OC(F)(F)F C17H24F3NO3
F -0.240 5.177 -2.774
H -0.910 -3.729 3.973
H 0.084 1.813 0.065
O -0.860 3.043 -2.866
H -2.143 -3.145 2.862
C 1.459 -0.338 2.220
H -0.842 -4.120 1.159
C -1.301 3.381 -0.070
C -1.668 1.026 -0.910
C -0.995 -0.206 -1.513
H -1.374 -0.936 2.964
C -0.469 4.115 -3.558
C -0.219 0.163 -2.773
H 1.926 -2.535 -0.292
H 1.568 0.974 -1.835
C -0.231 -3.603 1.895
H 3.434 -1.085 1.640
H 0.548 -4.287 2.236
H 1.278 1.569 -3.458
H 2.421 -3.137 1.272
H -0.935 0.485 -3.529
O -1.781 -1.739 0.616
O -2.429 3.432 0.345
H 0.293 -0.716 -3.168
C 0.672 -1.560 2.650
C -0.651 -1.634 3.383
F 0.665 3.905 -4.243
C 0.784 1.289 -2.529
C 0.438 -2.341 1.342
H 2.596 -0.292 0.335
H 1.373 -2.199 3.206
C -0.667 2.145 -0.665
H -0.643 4.270 -0.025
H 0.885 -0.879 -0.775
H -2.163 0.754 0.020
H -1.772 -0.933 -1.755
H 0.804 0.394 1.746
H -0.555 -1.430 4.449
C 1.862 -2.342 0.780
C -0.576 -1.626 0.444
F -1.419 4.432 -4.416
C 0.110 2.509 -1.923
C 2.451 -0.952 1.192
H -2.441 1.381 -1.593
H 1.976 0.158 3.040
N -0.093 -0.838 -0.557
C -1.085 -3.100 3.100
H 0.841 3.289 -1.704

Rotational constants (GHz): 0.540, 0.116, 0.112

O=C[C@H]1C[C@H](NC(=O)[C@@]23CCC[C@@H]2CCC3)CC[C@H]1OC(F)(F)F, C17H24F3NO3

48
O=C[C@H]1C[C@H](NC(=O)[C@@]23CCC[C@@H]2CCC3)CC[C@H]1OC(F)(F)F C17H24F3NO3
H -4.339 -0.036 -1.442
H -1.979 3.185 -1.484
C 1.933 0.999 1.320
H -1.083 2.370 -3.632
H -0.019 -0.678 -0.589
H 3.471 -0.946 0.077
H -2.041 0.298 -4.617
H 2.226 -1.541 -1.007
H 1.285 1.887 3.756
C -1.782 -0.046 -2.469
H -0.769 -0.350 -2.738
H -2.745 2.816 -4.026
H 2.365 -2.897 1.091
C 1.771 0.336 -0.048
H -4.022 -1.290 -0.249
F 4.037 -3.163 2.833
C -3.547 -0.575 -0.918
O 0.141 2.439 -0.805
F 5.319 -1.589 3.560
H 2.994 1.177 1.501
H 1.604 -1.859 3.251
H -3.114 -1.769 -2.720
H -3.171 1.182 0.360
C -1.763 1.023 -1.311
H 0.791 -2.141 0.954
O 1.515 0.197 4.820
H -3.503 0.509 -3.658
H 2.266 0.961 -0.793
F 3.538 -2.133 4.643
C 4.056 -1.958 3.429
N 0.365 0.234 -0.414
C 1.361 0.114 2.424
C -2.132 2.149 -3.421
H -3.470 2.264 -1.744
H -2.016 -0.135 0.526
C 2.393 -1.057 -0.043
C -2.421 0.672 -3.667
C -0.345 1.320 -0.833
C -2.393 2.282 -1.925
H 0.296 -0.040 2.207
O 3.422 -1.022 2.714
C 2.015 -1.257 2.442
C -2.602 -1.223 -1.928
H 1.429 1.965 1.308
H -1.956 -1.937 -1.407
C -2.634 0.410 -0.190
C 1.399 0.788 3.775
C 1.857 -1.935 1.088

Rotational constants (GHz): 0.561, 0.105, 0.102

O=C[C@H]1C[C@H](NC(=O)[C@@]23CCC[C@@H]2CCC3)CC[C@@H]1OC(F)(F)F, C17H24F3NO3

48
O=C[C@H]1C[C@H](NC(=O)[C@@]23CCC[C@@H]2CCC3)CC[C@@H]1OC(F)(F)F C17H24F3NO3
C -4.544 0.032 -0.352
H -2.815 2.550 1.556
H 0.715 -2.548 -1.064
C 2.830 -2.132 -1.106
H -3.132 1.763 -1.937
H -3.365 -1.121 2.326
C 1.422 -1.874 -0.580
H 4.822 -1.322 -0.968
H -4.235 0.399 2.186
H 4.111 0.914 -0.099
C 3.424 0.287 -0.680
H 3.164 1.768 -2.300
C -3.316 -0.119 1.901
H 1.697 1.556 -0.374
C 3.564 0.756 -2.108
C 5.065 -1.968 1.332
F 5.307 -3.144 0.738
H -5.360 -0.455 0.183
H 2.853 -2.009 -2.190
C -4.702 1.546 -0.474
C -1.053 0.882 -0.738
H 0.999 -0.237 -1.905
C -2.040 1.809 1.344
H -0.675 -0.777 0.407
C -3.302 1.991 -0.884
H -5.469 1.842 -1.188
H -3.116 3.056 -0.752
F 4.977 -2.173 2.636
O 3.932 -1.402 0.916
H 1.978 0.377 0.911
H -4.494 -0.405 -1.352
H -2.233 1.068 3.398
H 3.144 -3.152 -0.885
H -1.085 2.334 1.325
N -0.334 -0.205 -0.345
C -2.118 0.694 2.382
H -4.972 1.974 0.494
C 1.013 -0.431 -0.829
C 3.843 -1.166 -0.519
H -2.706 -1.055 0.041
F 6.139 -1.201 1.102
C 2.002 0.529 -0.170
C -3.200 -0.138 0.367
C -2.366 1.135 -0.016
O -0.625 1.642 -1.594
O 4.072 0.115 -2.995
H -1.207 0.089 2.363
H 1.389 -2.076 0.495

Rotational constants (GHz): 0.483, 0.105, 0.095